## Conformers (calculated, isolated molecules, atoms numbered as in the SMILES, hydrogens last, ±0.1 kcal/mol)

### C[C@H](c1cc[nH]n1)[C@H]1CCC[C@@H]2[C@@H]3CNCC[C@@H]3[C@H]12

| conformer | shape | energy above the lowest (kcal/mol) |
| --- | --- | --- |
| 1 | C1-C2-C3-C4 -64°; C1-C2-C8-C9 -177° | 0.00 |
| 2 | C1-C2-C3-C4 -35°; C1-C2-C8-C9 -57° | 0.39 |
| 3 | C1-C2-C3-C4 -48°; C1-C2-C8-C9 69° | 1.03 |
| 4 | C1-C2-C3-C4 -38°; C1-C2-C8-C9 -58° | 2.62 |
| 5 | C1-C2-C3-C4 -63°; C1-C2-C8-C9 -176° | 2.70 |

### C[C@H](c1cc[nH]n1)[C@H]1CCC[C@@H]2[C@@H]3CNCC[C@@H]3[C@@H]12

| conformer | shape | energy above the lowest (kcal/mol) |
| --- | --- | --- |
| 1 | C1-C2-C3-C4 -53°; C1-C2-C8-C9 160°; C2 on C8 axial; C13 on C12 equatorial; C18 on C19 equatorial; C12 on C13 axial; C19 on C18 axial | 0.00 |
| 2 | C1-C2-C3-C4 127°; C1-C2-C8-C9 160°; C2 on C8 axial; C13 on C12 equatorial; C18 on C19 equatorial; C12 on C13 axial; C19 on C18 axial | 0.49 |
| 3 | C1-C2-C3-C4 -44°; C1-C2-C8-C9 72° | 2.15 |
| 4 | C1-C2-C3-C4 119°; C1-C2-C8-C9 167° | 2.99 |
| 5 | C1-C2-C3-C4 170°; C1-C2-C8-C9 -65° | 3.01 |

### C[C@H](c1cc[nH]n1)[C@@H]1CCC[C@H]2[C@H]3CNCC[C@H]3[C@@H]21

| conformer | shape | energy above the lowest (kcal/mol) |
| --- | --- | --- |
| 1 | C1-C2-C3-C4 -74°; C1-C2-C8-C9 -50°; C2 on C8 axial; C13 on C12 equatorial; C18 on C19 equatorial; C12 on C13 axial; C19 on C18 axial | 0.00 |
| 2 | C1-C2-C3-C4 90°; C1-C2-C8-C9 -52° | 0.20 |
| 3 | C1-C2-C3-C4 -75°; C1-C2-C8-C9 -52° | 5.68 |
| 4 | C1-C2-C3-C4 -70°; C1-C2-C8-C9 -51° | 6.80 |

### CO[C@H]1C[C@H](C(C)=O)CCC1=O

| conformer | shape | energy above the lowest (kcal/mol) |
| --- | --- | --- |
| 1 | C1-O2-C3-C4 172°; C4-C5-C6-C7 154° | 0.00 |
| 2 | C1-O2-C3-C4 173°; C4-C5-C6-C7 83° | 0.03 |
| 3 | C1-O2-C3-C4 175°; C4-C5-C6-C7 74° | 0.18 |
| 4 | C1-O2-C3-C4 168°; C4-C5-C6-C7 51° | 0.52 |
| 5 | C1-O2-C3-C4 164°; C4-C5-C6-C7 151° | 1.09 |